**Computed conformers of O=C(O)c1cc(Cc2ccccc2)on1 (gas phase, atoms numbered as in the SMILES, hydrogens last, machine-learned potential, ±0.4 kJ/mol)**

conformer	shape	relative energy (kJ/mol)
1	O1-C2-O3-H16 -180°; O1-C2-C4-C5 -1°; C5-C6-C7-C8 -105°; C6-C7-C8-C9 -81°; hydrogen bond O3-H···N15 2.12 Å	0.0
2	O1-C2-O3-H16 180°; O1-C2-C4-C5 -1°; C5-C6-C7-C8 -103°; C6-C7-C8-C9 84°; hydrogen bond O3-H···N15 2.12 Å	0.1
3	O1-C2-O3-H16 180°; O1-C2-C4-C5 1°; C5-C6-C7-C8 114°; C6-C7-C8-C9 -78°; hydrogen bond O3-H···N15 2.12 Å	0.2
4	O1-C2-O3-H16 180°; O1-C2-C4-C5 0°; C5-C6-C7-C8 65°; C6-C7-C8-C9 76°; hydrogen bond O3-H···N15 2.12 Å	1.9
5	O1-C2-O3-H16 0°; O1-C2-C4-C5 -3°; C5-C6-C7-C8 -100°; C6-C7-C8-C9 -76°	2.7